# Calculated reaction enthalpies from bond strengths (gas phase, 298.15 K, bond dissociation enthalpies in kJ/mol, ±2 kJ/mol)

COC(=O)C(=O)C1CO1 + hydrogen chloride (Cl) → COC(=O)C(=O)C1(Cl)CO1 + hydrogen ([H][H]); broken C-H in COC(=O)C(=O)C1CO1 397.0, Cl-H in hydrogen chloride (Cl) 431.1; formed C-Cl in COC(=O)C(=O)C1(Cl)CO1 316.8, H-H in hydrogen ([H][H]) 435.4; ΔH 828.1 - 752.2 = 75.9 kJ/mol

COC(=O)C(=O)C=O + hydrogen peroxide (OO) → COC(=O)O + O=CC(=O)O; broken C-C in COC(=O)C(=O)C=O 313.7, O-O in hydrogen peroxide (OO) 209.5; formed C-O in COC(=O)O 468.3, C-O in O=CC(=O)O 444.4; ΔH 523.2 - 912.7 = -389.5 kJ/mol

COC(=O)C(=O)Cl + methane (C) → chloromethane (CCl) + COC(=O)C=O; broken Cl-C in COC(=O)C(=O)Cl 333.3, C-H in methane (C) 438.0; formed Cl-C in chloromethane (CCl) 349.7, C-H in COC(=O)C=O 375.4; ΔH 771.3 - 725.1 = 46.2 kJ/mol